Computed isomers (isolated molecules, 298.15 K):

**C12H21NS (±0.2 kcal/mol)**

isomer: relative enthalpy (kcal/mol)
C1CC(NC[C@H]2C[C@H]3CCS[C@H]3C2)C1: 0.0
C1CC(NC[C@H]2C[C@@H]3CCS[C@@H]3C2)C1: 0.0
C1CC(NC[C@H]2C[C@@H]3CCS[C@H]3C2)C1: 7.0
C1CC(NC[C@H]2C[C@H]3CCS[C@@H]3C2)C1: 7.1

**C10H11N7OS (±0.3 kcal/mol)**

O=C(Nc1nnn[nH]1)[C@H](Cc1cccnn1)[C@@H]1CS1: 0.0
O=C(Nc1nnn[nH]1)[C@H](Cc1cccnn1)[C@H]1CS1: 0.7

**C7H10O (±0.18 kcal/mol)**

C#C[C@H]1CC[C@@H]1OC: 0.0
C#C[C@H]1CC[C@H]1OC: 1.7

**C7H17N3O (±0.5 kcal/mol)**

CC(C)(C)CNC(=O)NCN: 0.0
CC(C)[C@H](N)C(=O)NCCN: 9.3
CN(C)CNC(=O)CN(C)C: 32.0
CO/C(CCN)=N/CN(C)C: 47.7
CO[C@H]1CCC[C@H](N)[C@@H]1NN: 50.2
CON1CCN(N(C)C)CC1: 101.1

**C7H8OS (±0.19 kcal/mol)**

C#CC[C@H](C=O)/C=C\S: 0.0
C#CC[C@H](C=O)/C=C/S: 0.5

**C10H9F3OS (±0.2 kcal/mol)**

FC(F)(F)c1ccc(/C=C\OCS)cc1: 0.0
FC(F)(F)c1ccc(/C=C/OCS)cc1: 0.6

**C14H27N3O2S (±0.3 kcal/mol)**

N[C@H]1CCC[C@H]1[C@H](N[C@@]12CCC[C@@H]1CCC2)S(N)(=O)=O: 0.0
N[C@H]1CCC[C@@H]1[C@H](N[C@@]12CCC[C@H]1CCC2)S(N)(=O)=O: 6.2
N[C@H]1CCC[C@H]1[C@@H](N[C@@]12CCC[C@H]1CCC2)S(N)(=O)=O: 7.0
N[C@H]1CCC[C@H]1[C@H](N[C@@]12CCC[C@H]1CCC2)S(N)(=O)=O: 7.7

**C14H10F3N3O3 (±1 kcal/mol)**

CC(=O)c1ccc(NC(=O)c2ncncc2OC(F)(F)F)cc1: 0.0
COc1ccc(/N=C/C(=O)c2cccc(OC(F)(F)F)n2)cn1: 28.4
FC(F)(F)Oc1ccc2nncc(CCOc3cnco3)c2c1: 48.1